Calculated tautomeric equilibria (gas phase, 298.15 K, ±0.4 kcal/mol):

{"tautomer_a": "C=C(O)OC(C)C1CO1", "tautomer_b": "CC(=O)OC(C)C1CO1", "delta_h_a_to_b_kcal_per_mol": -26.6, "delta_g_a_to_b_kcal_per_mol": -27.8, "b_at_equilibrium": ">99"}
{"tautomer_a": "C=C(O)OC(C)CC#N", "tautomer_b": "CC(=O)OC(C)CC#N", "delta_h_a_to_b_kcal_per_mol": -26.7, "delta_g_a_to_b_kcal_per_mol": -27.2, "b_at_equilibrium": ">99"}